**Bond dissociation enthalpies (calculated, isolated molecules, 298.15 K, ±2 kJ/mol)**

**COc1ccccc1S**

bond,radicals formed,bond dissociation enthalpy (kJ/mol)
C-O,[CH3] (methyl radical) + [O]c1ccccc1S,247
C-O,C[O] (methoxy radical) + Sc1[c]cccc1,429
C-S,COc1[c]cccc1 + [SH] (sulfanyl radical),369
C-H,[CH2]Oc1ccccc1S + [H] (hydrogen atom),410
C-H,COc1[c]cccc1S + [H] (hydrogen atom),469
C-H,COc1c[c]ccc1S + [H] (hydrogen atom),473
C-H,COc1cc[c]cc1S + [H] (hydrogen atom),475
C-H,COc1ccc[c]c1S + [H] (hydrogen atom),473
S-H,COc1ccccc1[S] + [H] (hydrogen atom),341

**COc1ccccc1S(C)(=O)=O**

bond,radicals formed,bond dissociation enthalpy (kJ/mol)
C-O,[CH3] (methyl radical) + CS(=O)(=O)c1ccccc1[O],276
C-O,C[O] (methoxy radical) + CS(=O)(=O)c1[c]cccc1,427
C-S,COc1[c]cccc1 + C[S](=O)=O,340
C-S,COc1ccccc1[S](=O)=O + [CH3] (methyl radical),304
C-H,[CH2]Oc1ccccc1S(C)(=O)=O + [H] (hydrogen atom),410
C-H,COc1[c]cccc1S(C)(=O)=O + [H] (hydrogen atom),471
C-H,COc1c[c]ccc1S(C)(=O)=O + [H] (hydrogen atom),471
C-H,COc1cc[c]cc1S(C)(=O)=O + [H] (hydrogen atom),478
C-H,COc1ccc[c]c1S(C)(=O)=O + [H] (hydrogen atom),481
C-H,[CH2]S(=O)(=O)c1ccccc1OC + [H] (hydrogen atom),436

**COc1ccccc1[N+](=O)[O-]**

bond,radicals formed,bond dissociation enthalpy (kJ/mol)
C-O,[CH3] (methyl radical) + [O]c1ccccc1[N+](=O)[O-],280
C-O,C[O] (methoxy radical) + O=[N+]([O-])c1[c]cccc1,414
C-H,[CH2]Oc1ccccc1[N+](=O)[O-] + [H] (hydrogen atom),412
C-H,COc1[c]cccc1[N+](=O)[O-] + [H] (hydrogen atom),472
C-H,COc1c[c]ccc1[N+](=O)[O-] + [H] (hydrogen atom),473
C-H,COc1cc[c]cc1[N+](=O)[O-] + [H] (hydrogen atom),479
C-H,COc1ccc[c]c1[N+](=O)[O-] + [H] (hydrogen atom),482
C-N,COc1[c]cccc1 + O=[N+][O-],284